# Conformers, computed (isolated molecules, atoms numbered as in the SMILES, hydrogens last, from a machine-learned potential, ±0.004 eV)

## N#Cc1cc(NN)ccc1C(=O)C/C=N\O

conformer: shape, relative energy (eV)
1: C4-C5-N6-N7 19°; C5-N6-N7-H19 97°; C9-C10-C11-O12 32°; C10-C11-C13-C14 39°; C11-C13-C14-N15 56°, 0.000
2: C4-C5-N6-N7 20°; C5-N6-N7-H19 38°; C9-C10-C11-O12 174°; C10-C11-C13-C14 80°; C11-C13-C14-N15 -126°, 0.007
3: C4-C5-N6-N7 163°; C5-N6-N7-H19 143°; C9-C10-C11-O12 10°; C10-C11-C13-C14 172°; C11-C13-C14-N15 -179°, 0.011
4: C4-C5-N6-N7 -21°; C5-N6-N7-H19 82°; C9-C10-C11-O12 24°; C10-C11-C13-C14 150°; C11-C13-C14-N15 -70°, 0.019
5: C4-C5-N6-N7 -163°; C5-N6-N7-H19 97°; C9-C10-C11-O12 177°; C10-C11-C13-C14 79°; C11-C13-C14-N15 -125°, 0.024

## N#Cc1cc(O)ccc1NC(=O)[C@@]12CCC[C@@H]1CN2

1: C4-C5-O6-H21 -180°; C8-C9-N10-C11 -3°; C9-N10-C11-O12 1°; N10-C11-C13-C14 134°; hydrogen bond N10-H···N19 2.03 Å, 0.000
2: C4-C5-O6-H21 0°; C8-C9-N10-C11 0°; C9-N10-C11-O12 0°; N10-C11-C13-C14 136°; hydrogen bond N10-H···N19 2.03 Å, 0.003
3: C4-C5-O6-H21 -180°; C8-C9-N10-C11 2°; C9-N10-C11-O12 0°; N10-C11-C13-C14 145°; hydrogen bond N10-H···N19 2.03 Å, 0.140

## N#Cc1cc(OC(F)(F)F)ccc1NC(=O)c1cc(C(F)F)ns1

1: C4-C5-O6-C7 11°; C5-O6-C7-F8 -66°; C12-C13-N14-C15 1°; C13-N14-C15-O16 0°; N14-C15-C17-C18 0°, 0.000
2: C4-C5-O6-C7 -174°; C5-O6-C7-F8 57°; C12-C13-N14-C15 2°; C13-N14-C15-O16 0°; N14-C15-C17-C18 3°, 0.003
3: C4-C5-O6-C7 91°; C5-O6-C7-F8 60°; C12-C13-N14-C15 -2°; C13-N14-C15-O16 1°; N14-C15-C17-C18 -177°, 0.035
4: C4-C5-O6-C7 0°; C5-O6-C7-F8 61°; C12-C13-N14-C15 6°; C13-N14-C15-O16 2°; N14-C15-C17-C18 -160°, 0.055
5: C4-C5-O6-C7 180°; C5-O6-C7-F8 -180°; C12-C13-N14-C15 -1°; C13-N14-C15-O16 0°; N14-C15-C17-C18 -180°, 0.059

## N#Cc1cc(OC(F)(F)F)ccc1OC(F)(F)F

1: C4-C5-O6-C7 -3°; C5-O6-C7-F8 62°; C12-C13-O14-C15 83°; C13-O14-C15-F16 56°, 0.000
2: C4-C5-O6-C7 175°; C5-O6-C7-F8 63°; C12-C13-O14-C15 -81°; C13-O14-C15-F16 -55°, 0.001
3: C4-C5-O6-C7 -180°; C5-O6-C7-F8 -180°; C12-C13-O14-C15 -1°; C13-O14-C15-F16 61°, 0.018
4: C4-C5-O6-C7 11°; C5-O6-C7-F8 -66°; C12-C13-O14-C15 9°; C13-O14-C15-F16 56°, 0.019
5: C4-C5-O6-C7 142°; C5-O6-C7-F8 75°; C12-C13-O14-C15 8°; C13-O14-C15-F16 177°, 0.026

## N#Cc1cc(OCN2CCOC2)nc([N+](=O)[O-])c1OCNO

1: C4-C5-O6-C7 -176°; C5-O6-C7-N8 71°; O6-C7-N8-C9 -135°; N13-C14-N15-O16 -132°; C14-C18-O19-C20 -96°; hydrogen bond O22-H···N1 2.10 Å, 0.000
2: C4-C5-O6-C7 -168°; C5-O6-C7-N8 86°; O6-C7-N8-C9 49°; N13-C14-N15-O16 141°; C14-C18-O19-C20 -91°, 0.110
3: C4-C5-O6-C7 174°; C5-O6-C7-N8 -80°; O6-C7-N8-C9 88°; N13-C14-N15-O16 127°; C14-C18-O19-C20 103°, 0.122
4: C4-C5-O6-C7 -179°; C5-O6-C7-N8 180°; O6-C7-N8-C9 62°; N13-C14-N15-O16 95°; C14-C18-O19-C20 -109°; hydrogen bond O22-H···O17 2.03 Å, 0.146
5: C4-C5-O6-C7 -175°; C5-O6-C7-N8 134°; O6-C7-N8-C9 59°; N13-C14-N15-O16 -138°; C14-C18-O19-C20 86°; hydrogen bond O22-H···O16 2.03 Å, 0.153

## N#Cc1cc(OCO)nc(C(=O)O)c1

1: C4-C5-O6-C7 175°; C5-O6-C7-O8 68°; O6-C7-O8-H18 -76°; N9-C10-C11-O12 177°; C10-C11-O13-H19 -180°; hydrogen bond O8-H···N9 2.19 Å, 0.000
2: C4-C5-O6-C7 -179°; C5-O6-C7-O8 71°; O6-C7-O8-H18 -75°; N9-C10-C11-O12 -176°; C10-C11-O13-H19 1°; hydrogen bond O13-H···N9 2.04 Å, 0.043
3: C4-C5-O6-C7 179°; C5-O6-C7-O8 74°; O6-C7-O8-H18 71°; N9-C10-C11-O12 176°; C10-C11-O13-H19 -1°; hydrogen bond O13-H···N9 2.01 Å, 0.066
4: C4-C5-O6-C7 180°; C5-O6-C7-O8 177°; O6-C7-O8-H18 70°; N9-C10-C11-O12 180°; C10-C11-O13-H19 0°; hydrogen bond O13-H···N9 2.01 Å, 0.123